Computed positions (Å), a relaxed molecule. Atoms in no particular order

23
C7H10O5S
H -0.853 -2.792 -0.633
C -1.406 -0.475 0.836
H 2.654 0.411 -2.656
H -1.170 1.427 -0.663
C -1.523 -1.962 1.189
O -1.480 -2.288 2.353
C -1.707 -2.894 0.037
O -0.477 2.101 -0.777
C 2.004 1.152 -2.196
O -1.959 -0.061 -0.167
C -0.655 0.354 1.801
H 0.719 1.829 2.301
O 0.938 -0.685 -0.700
H -1.793 -3.911 0.402
H 1.183 2.709 0.184
H 1.067 1.241 -2.733
H -0.747 0.046 2.834
H 2.513 2.108 -2.116
O 2.882 0.574 0.202
H -2.592 -2.607 -0.528
C 0.179 1.356 1.491
C 0.554 1.823 0.112
S 1.674 0.545 -0.572

Bonds of each atom but hydrogen, with their lengths:
C2: C5 1.533, O10 1.218, C11 1.477
C5: C2 1.533, O6 1.210, C7 1.493
O6: C5 1.210
C7: H1 1.090, C5 1.493, H14 1.084, H20 1.088
O8: H4 0.973, C22 1.389
C9: H3 1.088, H16 1.084, H18 1.086, S23 1.765
O10: C2 1.218
C11: C2 1.477, H17 1.082, C21 1.340
O13: S23 1.439
O19: S23 1.435
C21: C11 1.340, H12 1.082, C22 1.503
C22: O8 1.389, H15 1.089, C21 1.503, S23 1.832
S23: C9 1.765, O13 1.439, O19 1.435, C22 1.832

Double bonds: C2=O10, C5=O6, C11=C21, O13=S23, O19=S23

SMILES: CC(=O)C(=O)/C=C\[C@H](O)S(C)(=O)=O

Atoms in the order of the SMILES: C7, C5, O6, C2, O10, C11, C21, C22, O8, S23, C9, O19, O13